Computed isomers (gas phase, 298.15 K)

C13H23N7OSi (±0.04 eV):

isomer: enthalpy above the lowest of these (eV)
CC[Si](C)(C)c1cc(NC(=O)Nc2c[nH]cn2)nn1CNC: 0.000
C[Si](C)(C)[C@@H](N[C@@H]1CCNc2nnoc2CC1)c1c[nH]nn1: 3.132

C11H9NO3 (±0.011 eV):

N#Cc1ccc(/C=C(\O)CC(=O)O)cc1: 0.000
N#Cc1ccc(/C=C(/O)CC(=O)O)cc1: 0.124

C10H17F2N3O2 (±0.03 eV):

CC(=O)N[C@@H]1CCCN[C@@H](/C=N/OC(F)F)C1: 0.000
CC(=O)[C@@H]1CCN[C@H]2[C@@H]1NC[C@]2(NO)C(F)F: 0.376

C17H18N2OS (±0.013 eV):

O=C(N[C@@H]1CC[C@@H]2CSN[C@@H]21)c1cccc2ccccc12: 0.000
O=C(N[C@@H]1CC[C@H]2CSN[C@H]21)c1cccc2ccccc12: 0.101
O=C(N[C@@H]1CC[C@@H]2CSN[C@H]21)c1cccc2ccccc12: 0.365
O=C(N[C@@H]1CC[C@H]2CSN[C@@H]21)c1cccc2ccccc12: 0.435

C16H15N5O2 (±0.04 eV):

C[C@@H](C(=O)Nc1ccc2nc[nH]c2c1)C(=O)Nc1ccccn1: 0.000
Cc1cc2c(N(C)C(=O)Nc3cc(C=O)c[nH]3)cncc2cn1: 1.160

C12H13F3O2 (±0.03 eV):

CCCC(=O)[C@@H](O)c1ccc(C(F)(F)F)cc1: 0.000
C=C(C)CC(O)(O)c1ccc(C(F)(F)F)cc1: 0.174
OC(O)(CC1CC1)c1ccc(C(F)(F)F)cc1: 0.587
C=CC[C@@](O)(OC)c1ccc(C(F)(F)F)cc1: 0.773

C7H14N2O2 (±0.009 eV):

CC(=O)N/C(CC(C)C)=N\O: 0.000
CC(=O)N/C(CC(C)C)=N/O: 0.164

C4H3F3O2 (±0.018 eV):

O=C1OC[C@@H]1C(F)(F)F: 0.000
CC(=C=O)OC(F)(F)F: 0.919
O=C([C@@H]1CO1)C(F)(F)F: 1.371
OC#CCOC(F)(F)F: 1.956
OCC#COC(F)(F)F: 2.252